Calculated vibrations (gas phase, harmonic)

CC(C)(C)CNC(=O)[C@H](N)C#N, C8H15N3O:

Harmonic vibrations (cm^-1): 30, 44, 61, 77, 140, 211, 228, 236, 252, 260, 271, 277, 282, 342, 364, 391, 409, 442, 462, 515, 600, 602, 661, 753, 782, 856, 878, 924, 952, 954, 960, 967, 998, 1054, 1084, 1111, 1133, 1197, 1244, 1252, 1262, 1296, 1306, 1347, 1391, 1398, 1403, 1406, 1434, 1480, 1485, 1490, 1493, 1512, 1514, 1524, 1569, 1670, 1764, 2290, 3022, 3026, 3033, 3043, 3076, 3096, 3100, 3103, 3107, 3110, 3111, 3118, 3513, 3599, 3608
Zero-point energy: 609.8 kJ/mol
Entropy at 298.15 K (vibrations below 60 cm^-1 counted as 60): 485.9 J/(mol K)
Rotational constants (GHz): 1.803, 0.476, 0.451

CC(C)(C)CNC(=O)[C@H](N)CC#N, C9H17N3O:

Harmonic vibrations (cm^-1): 33, 39, 51, 76, 86, 122, 197, 226, 243, 265, 269, 282, 290, 291, 346, 368, 371, 397, 406, 421, 453, 515, 561, 634, 688, 748, 772, 856, 880, 904, 929, 952, 954, 959, 961, 976, 1036, 1058, 1088, 1125, 1146, 1172, 1240, 1246, 1256, 1279, 1292, 1296, 1345, 1369, 1392, 1403, 1405, 1417, 1433, 1473, 1479, 1485, 1490, 1494, 1512, 1514, 1524, 1572, 1668, 1740, 2296, 3022, 3026, 3032, 3041, 3057, 3071, 3097, 3101, 3103, 3105, 3109, 3111, 3116, 3134, 3495, 3583, 3605
Zero-point energy: 685.3 kJ/mol
Entropy at 298.15 K (vibrations below 60 cm^-1 counted as 60): 511.2 J/(mol K)
Rotational constants (GHz): 1.944, 0.339, 0.323

CC(C)(C)CNC(=O)[C@H](N)CCl, C8H17ClN2O:

Harmonic vibrations (cm^-1): 30, 44, 63, 86, 100, 198, 208, 228, 251, 264, 275, 281, 285, 328, 351, 369, 405, 416, 484, 517, 540, 617, 659, 706, 757, 797, 846, 889, 924, 927, 952, 954, 961, 971, 1026, 1056, 1087, 1112, 1122, 1184, 1241, 1247, 1252, 1264, 1296, 1302, 1333, 1348, 1391, 1402, 1405, 1410, 1433, 1469, 1478, 1484, 1491, 1494, 1512, 1514, 1525, 1573, 1661, 1742, 3020, 3024, 3031, 3039, 3051, 3095, 3099, 3100, 3102, 3104, 3107, 3109, 3116, 3177, 3493, 3592, 3604
Zero-point energy: 666.3 kJ/mol
Entropy at 298.15 K (vibrations below 60 cm^-1 counted as 60): 495.3 J/(mol K)
Rotational constants (GHz): 1.301, 0.448, 0.423

CC(C)(C)CNC(=O)[C@H](N)S(C)(=O)=O, C8H18N2O3S:

Harmonic vibrations (cm^-1): 28, 39, 50, 75, 89, 148, 182, 201, 225, 232, 247, 270, 278, 282, 293, 314, 330, 343, 349, 372, 405, 421, 474, 509, 512, 565, 610, 651, 725, 760, 789, 804, 868, 926, 944, 953, 955, 963, 976, 984, 994, 1052, 1080, 1099, 1137, 1167, 1203, 1230, 1247, 1254, 1279, 1295, 1345, 1354, 1357, 1389, 1402, 1407, 1410, 1435, 1448, 1461, 1480, 1485, 1493, 1494, 1513, 1516, 1526, 1577, 1669, 1739, 3022, 3025, 3031, 3046, 3065, 3096, 3099, 3103, 3104, 3106, 3110, 3112, 3115, 3165, 3207, 3479, 3582, 3611
Zero-point energy: 716.3 kJ/mol
Entropy at 298.15 K (vibrations below 60 cm^-1 counted as 60): 535.9 J/(mol K)
Rotational constants (GHz): 1.232, 0.332, 0.323

CC(C)(C)CNC(=O)[C@H](N)[SiH3], C7H18N2OSi:

Harmonic vibrations (cm^-1): 32, 53, 61, 86, 122, 153, 208, 227, 243, 256, 269, 273, 278, 285, 343, 368, 402, 414, 489, 509, 564, 603, 649, 687, 722, 760, 807, 857, 900, 930, 933, 953, 954, 958, 961, 965, 978, 1053, 1082, 1100, 1109, 1143, 1245, 1252, 1266, 1292, 1296, 1327, 1348, 1392, 1402, 1404, 1432, 1477, 1484, 1490, 1494, 1511, 1514, 1525, 1567, 1669, 1728, 2234, 2258, 2294, 3020, 3023, 3024, 3031, 3037, 3095, 3099, 3101, 3104, 3107, 3108, 3118, 3501, 3585, 3601
Zero-point energy: 653.1 kJ/mol
Entropy at 298.15 K (vibrations below 60 cm^-1 counted as 60): 496.6 J/(mol K)
Rotational constants (GHz): 1.596, 0.499, 0.491

CC(C)[C@H](N)C(=O)NCC#N, C7H13N3O:

Harmonic vibrations (cm^-1): 19, 42, 54, 87, 162, 217, 236, 244, 251, 265, 292, 314, 339, 346, 410, 494, 531, 594, 621, 668, 762, 818, 867, 904, 925, 933, 977, 988, 1047, 1058, 1095, 1142, 1172, 1210, 1223, 1241, 1290, 1305, 1359, 1374, 1384, 1409, 1414, 1427, 1476, 1492, 1505, 1515, 1518, 1550, 1663, 1747, 2297, 3026, 3028, 3045, 3071, 3072, 3097, 3104, 3114, 3121, 3125, 3512, 3592, 3603
Zero-point energy: 537.1 kJ/mol
Entropy at 298.15 K (vibrations below 60 cm^-1 counted as 60): 463.0 J/(mol K)
Rotational constants (GHz): 2.069, 0.556, 0.546